**Geometry and vibrations (calculated, gas phase, Å, at the energy minimum)**

C=CCC/N=C(\Cc1ccc(Cl)cc1)OC, C13H16ClNO:

Harmonic vibrations (cm^-1): 10, 32, 35, 52, 58, 99, 115, 153, 176, 209, 217, 254, 295, 304, 337, 377, 401, 415, 422, 463, 473, 504, 583, 640, 658, 664, 701, 740, 813, 828, 844, 860, 871, 906, 937, 944, 970, 987, 999, 1019, 1032, 1036, 1062, 1109, 1120, 1122, 1164, 1184, 1190, 1199, 1221, 1227, 1254, 1268, 1289, 1316, 1321, 1335, 1355, 1358, 1384, 1439, 1454, 1474, 1483, 1486, 1489, 1508, 1524, 1531, 1621, 1646, 1694, 1737, 3017, 3038, 3055, 3070, 3078, 3093, 3124, 3129, 3133, 3144, 3166, 3174, 3185, 3211, 3212, 3234
Zero-point energy: 7.195 eV
Entropy at 298.15 K (vibrations below 60 cm^-1 counted as 60): 544.9 J/(mol K)
Rotational constants (GHz): 0.872, 0.219, 0.193

32
C13H16ClNO
C 0.413 -2.678 1.452
H -1.398 -2.213 0.398
C 0.125 0.987 -1.461
O -0.388 1.712 1.668
C -0.949 1.867 -1.595
H 3.346 -1.316 2.763
N -0.715 -0.512 1.330
H -1.286 2.431 -0.735
C -0.140 0.564 0.996
H -0.053 -2.773 2.433
H -2.424 2.711 -2.916
C -0.089 0.421 -3.809
C 0.542 0.269 -2.579
C -1.324 1.604 2.738
H -0.968 0.900 3.486
H 1.372 -0.421 -2.493
H 2.450 -2.256 0.716
Cl -1.950 1.500 -5.440
H -1.403 2.603 3.155
C 0.827 0.823 -0.134
C 2.326 -1.670 2.716
C -0.440 -1.733 0.600
H 0.236 -0.137 -4.674
H -2.288 1.260 2.369
C -1.592 2.030 -2.814
H 1.727 -1.589 3.613
H 0.044 -1.565 -0.367
C 1.821 -2.193 1.600
H 1.543 0.006 -0.192
H 0.409 -3.663 0.980
C -1.154 1.303 -3.914
H 1.380 1.729 0.111

O=[N+]([O-])c1nnon1, CN4O3:

Harmonic vibrations (cm^-1): 33, 224, 232, 436, 528, 624, 640, 680, 784, 840, 964, 1036, 1105, 1293, 1374, 1465, 1555, 1631
Zero-point energy: 0.958 eV
Entropy at 298.15 K (vibrations below 60 cm^-1 counted as 60): 331.6 J/(mol K)
Rotational constants (GHz): 5.757, 1.768, 1.353

8
CN4O3
O 2.039 0.144 0.931
N -0.432 -1.004 0.785
O -1.945 -0.408 -0.628
N -1.603 -1.275 0.434
N -0.902 0.395 -0.884
O 1.549 1.520 -0.694
C -0.013 0.015 -0.023
N 1.307 0.613 0.079

CC(=O)[C@@H]1CN=NN1, C4H7N3O:

Harmonic vibrations (cm^-1): 62, 99, 108, 222, 313, 384, 516, 540, 591, 680, 765, 829, 881, 956, 964, 984, 1020, 1031, 1067, 1108, 1189, 1223, 1262, 1311, 1348, 1397, 1427, 1476, 1482, 1495, 1578, 1778, 3048, 3068, 3080, 3121, 3138, 3165, 3548
Zero-point energy: 3.239 eV
Entropy at 298.15 K (vibrations below 60 cm^-1 counted as 60): 363.5 J/(mol K)
Rotational constants (GHz): 3.989, 1.752, 1.433

15
C4H7N3O
C -0.495 0.584 0.795
O -0.338 1.732 1.141
H -1.423 -0.053 2.602
H -1.554 -1.235 1.268
H 0.095 2.184 -1.094
C -0.292 0.179 -0.664
C -0.915 -0.498 1.753
N 0.275 1.256 -1.456
H 0.535 -1.536 -1.732
H -1.259 -0.134 -1.060
C 0.775 -0.894 -0.885
N 1.979 -0.109 -1.241
H -0.026 -1.016 2.114
H 0.989 -1.518 -0.022
N 1.653 1.057 -1.521

CSC[C@@H](CN)C(F)F, C5H11F2NS:

Harmonic vibrations (cm^-1): 55, 74, 84, 121, 129, 184, 226, 253, 274, 280, 318, 435, 502, 548, 638, 741, 792, 837, 873, 932, 953, 983, 992, 1060, 1095, 1109, 1126, 1149, 1182, 1241, 1265, 1314, 1359, 1360, 1369, 1402, 1424, 1445, 1477, 1489, 1494, 1516, 1664, 3020, 3042, 3046, 3063, 3102, 3109, 3121, 3130, 3150, 3501, 3594
Zero-point energy: 4.503 eV
Entropy at 298.15 K (vibrations below 60 cm^-1 counted as 60): 435.9 J/(mol K)
Rotational constants (GHz): 2.084, 0.767, 0.623

20
C5H11F2NS
C 1.992 0.518 0.838
H 0.446 -0.749 -0.920
F 2.394 1.060 2.021
C -1.727 -0.121 -2.712
H -1.290 0.308 1.762
H 2.288 -0.529 0.828
C 0.113 0.276 -0.748
S -1.679 0.354 -0.977
H 0.311 1.788 0.773
N -0.131 -1.483 1.551
H 0.588 0.920 -1.486
F 2.681 1.169 -0.141
C -0.253 -0.039 1.750
H 0.184 0.215 2.715
H -0.812 -1.789 0.866
H -1.324 -1.122 -2.849
C 0.505 0.719 0.659
H -1.169 0.589 -3.318
H -0.346 -1.971 2.408
H -2.769 -0.112 -3.021

NCCOC(=O)CC1CC1, C7H13NO2:

Harmonic vibrations (cm^-1): 19, 55, 60, 90, 120, 174, 224, 270, 300, 336, 361, 428, 502, 588, 715, 778, 811, 822, 855, 875, 903, 916, 949, 986, 1004, 1031, 1053, 1076, 1089, 1135, 1148, 1162, 1201, 1213, 1220, 1236, 1272, 1284, 1358, 1394, 1397, 1417, 1445, 1464, 1477, 1490, 1510, 1523, 1667, 1799, 3043, 3052, 3055, 3085, 3099, 3111, 3143, 3148, 3184, 3230, 3243, 3505, 3591
Zero-point energy: 5.436 eV
Entropy at 298.15 K (vibrations below 60 cm^-1 counted as 60): 441.3 J/(mol K)
Rotational constants (GHz): 3.508, 0.525, 0.494

23
C7H13NO2
O 0.895 -0.513 -1.450
H 0.728 2.992 -0.496
H -1.514 -1.443 -1.718
H -3.860 -1.312 -0.565
C 0.442 -0.372 -0.345
H -3.092 -0.999 0.831
H 1.313 -0.085 1.553
H 2.947 0.879 -0.192
H -2.770 -3.410 -0.788
C 0.988 0.545 0.721
H -0.440 -2.708 -1.110
C 2.103 1.413 0.220
H 2.378 3.043 -1.262
C 1.772 2.722 -0.430
H 3.432 3.001 1.028
H 1.778 2.954 1.782
H -2.012 -3.143 0.769
C -2.372 -2.639 -0.128
H 0.165 1.151 1.103
C 2.401 2.697 0.938
C -1.200 -1.982 -0.823
O -0.630 -1.048 0.108
N -3.455 -1.746 0.255

N[C@@]1(S(N)(=O)=O)C[C@@H](CO)C[C@@H](Br)[C@@H]1C(F)(F)F, C8H14BrF3N2O3S:

Harmonic vibrations (cm^-1): 43, 71, 79, 84, 104, 124, 146, 156, 183, 210, 219, 234, 242, 257, 261, 292, 296, 307, 319, 350, 394, 417, 420, 425, 470, 480, 515, 521, 533, 553, 568, 600, 623, 667, 728, 740, 832, 857, 879, 897, 913, 953, 979, 1012, 1037, 1052, 1083, 1093, 1116, 1122, 1144, 1164, 1175, 1180, 1184, 1195, 1239, 1245, 1281, 1290, 1304, 1318, 1335, 1358, 1373, 1379, 1386, 1404, 1413, 1424, 1426, 1485, 1499, 1516, 1586, 1674, 3015, 3024, 3030, 3051, 3064, 3084, 3097, 3118, 3167, 3524, 3542, 3622, 3660, 3835
Zero-point energy: 6.650 eV
Entropy at 298.15 K (vibrations below 60 cm^-1 counted as 60): 575.1 J/(mol K)
Rotational constants (GHz): 0.378, 0.283, 0.193

32
C8H14BrF3N2O3S
O -0.193 -1.580 1.691
S -0.624 -0.230 1.893
H 1.580 1.280 -0.765
F 2.287 1.775 1.823
C 1.402 0.511 -0.009
C -1.964 -0.931 -2.412
H 1.401 -1.653 0.068
Br 3.221 -1.198 -1.528
O -3.300 -0.686 -2.010
H 0.545 -2.058 -2.183
H 0.303 2.444 1.704
H 0.896 -0.189 3.527
F 3.689 0.934 0.463
O -2.013 0.078 2.061
H -1.217 -1.559 -0.518
F 2.637 -0.348 1.839
C 1.485 -0.873 -0.680
C 0.445 -1.053 -1.774
H -3.545 -1.345 -1.357
H -1.154 2.451 0.947
N -0.175 2.219 0.845
H -1.746 -0.185 -3.177
H 0.664 -0.351 -2.585
N 0.134 0.389 3.206
H -0.782 1.322 -1.419
H -0.530 0.633 3.925
C -0.969 -0.805 -1.269
C -1.033 0.581 -0.655
C 2.508 0.717 1.030
H -2.038 0.802 -0.301
H -1.868 -1.919 -2.873
C -0.045 0.829 0.493